Computed acidities (gas phase, 298.15 K, machine-learned potential, ±2 kJ/mol)

**OCc1cncc(-c2ccccc2)c1**

ion formed: atom, deprotonation enthalpy (kJ/mol)
[O-]Cc1cncc(-c2ccccc2)c1: O, 1517

**OCc1cncc(C(F)(F)F)c1**

[O-]Cc1cncc(C(F)(F)F)c1: O, 1496

**OCc1cncc(CO)c1**

[O-]Cc1cncc(CO)c1: O, 1512